## Deprotonation enthalpies, computed (gas phase, 298.15 K, from a machine-learned potential, ±0.5 kcal/mol)

### OOC1CCCC1C1CC1

ion formed: atom | deprotonation enthalpy (kcal/mol)
[O-]OC1CCCC1C1CC1: O | 367.2

### OOC1CCCC1Cc1ccccc1

[O-]OC1CCCC1Cc1ccccc1: O | 363.4

### SC1CCCC1C1CC1

[S-]C1CCCC1C1CC1: S | 351.8